Conformers (calculated, isolated molecules, atoms numbered as in the SMILES, hydrogens last, from a machine-learned potential, ±0.1 kcal/mol)

**Cc1ncc([C@H](C)CN)c2ncnc(/N=N/c3ccnnc3)c12**

conformer: shape | energy above the lowest (kcal/mol)
1: C4-C5-C6-C7 25°; C5-C6-C8-N9 63°; C6-C8-N9-H34 62°; N13-C14-N15-N16 -57°; N15-N16-C17-C18 -175° | 0.00
2: C4-C5-C6-C7 25°; C5-C6-C8-N9 66°; C6-C8-N9-H34 -162°; N13-C14-N15-N16 61°; N15-N16-C17-C18 8° | 0.29
3: C4-C5-C6-C7 -119°; C5-C6-C8-N9 -58°; C6-C8-N9-H34 70°; N13-C14-N15-N16 -57°; N15-N16-C17-C18 -170° | 0.37
4: C4-C5-C6-C7 24°; C5-C6-C8-N9 -175°; C6-C8-N9-H34 165°; N13-C14-N15-N16 60°; N15-N16-C17-C18 -165° | 0.58
5: C4-C5-C6-C7 -113°; C5-C6-C8-N9 -163°; C6-C8-N9-H34 74°; N13-C14-N15-N16 -61°; N15-N16-C17-C18 160° | 1.00

**C[C@]12CCC[C@@]1(COC(=O)O)CNC[C@H]2NN**

1: C5-C6-C7-O8 -173°; C6-C7-O8-C9 -96°; C7-O8-C9-O10 -10°; O8-C9-O11-H29 179°; C14-C15-N16-N17 -130°; C1 on C2 equatorial; C3 on C2 axial; C5 on C6 equatorial; C7 on C6 axial; N16 on C15 equatorial | 0.00
2: C5-C6-C7-O8 -43°; C6-C7-O8-C9 97°; C7-O8-C9-O10 1°; O8-C9-O11-H29 -180°; C14-C15-N16-N17 -71°; C1 on C2 equatorial; C3 on C2 axial; C5 on C6 equatorial; C7 on C6 axial; N16 on C15 equatorial | 0.34
3: C5-C6-C7-O8 -47°; C6-C7-O8-C9 178°; C7-O8-C9-O10 -1°; O8-C9-O11-H29 180°; C14-C15-N16-N17 -70°; C1 on C2 equatorial; C3 on C2 axial; C5 on C6 equatorial; C7 on C6 axial; N16 on C15 equatorial | 0.70
4: C5-C6-C7-O8 -43°; C6-C7-O8-C9 180°; C7-O8-C9-O10 0°; O8-C9-O11-H29 -180°; C14-C15-N16-N17 -68°; C1 on C2 equatorial; C3 on C2 axial; C5 on C6 equatorial; C7 on C6 axial; N16 on C15 equatorial | 0.73
5: C5-C6-C7-O8 58°; C6-C7-O8-C9 -107°; C7-O8-C9-O10 -2°; O8-C9-O11-H29 179°; C14-C15-N16-N17 64°; C1 on C2 equatorial; C3 on C2 axial; C5 on C6 equatorial; C7 on C6 axial; N16 on C15 equatorial | 0.84

**CS(=O)(=O)COC(=O)NCC=O**

1: C1-S2-C5-O6 64°; S2-C5-O6-C7 -98°; C5-O6-C7-O8 -4°; O6-C7-N9-C10 -165°; C7-N9-C10-C11 69° | 0.00
2: C1-S2-C5-O6 74°; S2-C5-O6-C7 -95°; C5-O6-C7-O8 2°; O6-C7-N9-C10 179°; C7-N9-C10-C11 -175° | 0.51
3: C1-S2-C5-O6 64°; S2-C5-O6-C7 99°; C5-O6-C7-O8 12°; O6-C7-N9-C10 176°; C7-N9-C10-C11 -171° | 0.87
4: C1-S2-C5-O6 67°; S2-C5-O6-C7 -98°; C5-O6-C7-O8 2°; O6-C7-N9-C10 165°; C7-N9-C10-C11 -76° | 1.39

**Cc1c([C@H](O)c2cnc[nH]2)ccc(F)c1C(C)(C)C**

1: C2-C3-C4-O5 -159°; C3-C4-O5-H24 -166°; C3-C4-C6-C7 -146°; C13-C15-C16-C17 -5° | 0.00
2: C2-C3-C4-O5 -158°; C3-C4-O5-H24 -166°; C3-C4-C6-C7 -149°; C13-C15-C16-C17 -172° | 0.71
3: C2-C3-C4-O5 -157°; C3-C4-O5-H24 -79°; C3-C4-C6-C7 8°; C13-C15-C16-C17 -119° | 1.27
4: C2-C3-C4-O5 -155°; C3-C4-O5-H24 -80°; C3-C4-C6-C7 7°; C13-C15-C16-C17 -6° | 1.28